Enthalpies of isomers, calculated (isolated molecules, 298.15 K)

**C10H18FNO2 (±1 kJ/mol)**

{"isomer": "CC(=O)N[C@@]1(F)CCCC[C@H](CO)C1", "enthalpy_above_the_lowest_of_these_kj_per_mol": 0}
{"isomer": "CC(=O)N[C@@]1(F)CCCC[C@@H](CO)C1", "enthalpy_above_the_lowest_of_these_kj_per_mol": 6}

**C11H19N5OS (±1.2 kJ/mol)**

{"isomer": "c1[nH]nnc1O[C@@H]1CCC[C@@H]2NCSC[C@H]2NC1", "enthalpy_above_the_lowest_of_these_kj_per_mol": 0}
{"isomer": "c1[nH]nnc1O[C@@H]1CCC[C@H]2NCSC[C@@H]2NC1", "enthalpy_above_the_lowest_of_these_kj_per_mol": 2}
{"isomer": "c1[nH]nnc1O[C@@H]1CCC[C@H]2NCSC[C@H]2NC1", "enthalpy_above_the_lowest_of_these_kj_per_mol": 8}
{"isomer": "c1[nH]nnc1O[C@@H]1CCC[C@@H]2NCSC[C@@H]2NC1", "enthalpy_above_the_lowest_of_these_kj_per_mol": 15}

**C5H7BrO3 (±1.7 kJ/mol)**

{"isomer": "COC(=O)CCC(=O)Br", "enthalpy_above_the_lowest_of_these_kj_per_mol": 0}
{"isomer": "O=CC[C@@H](Br)CC(=O)O", "enthalpy_above_the_lowest_of_these_kj_per_mol": 3}
{"isomer": "O=C(O)[C@@H]1CO[C@@H](Br)C1", "enthalpy_above_the_lowest_of_these_kj_per_mol": 4}
{"isomer": "O=C1O[C@@H](Br)C[C@@H]1CO", "enthalpy_above_the_lowest_of_these_kj_per_mol": 17}
{"isomer": "O=C(O)[C@@H]1C[C@H](Br)CO1", "enthalpy_above_the_lowest_of_these_kj_per_mol": 22}
{"isomer": "O=C1O[C@@H](CO)C[C@@H]1Br", "enthalpy_above_the_lowest_of_these_kj_per_mol": 26}
{"isomer": "CO[C@@H]1C[C@@H](Br)C(=O)O1", "enthalpy_above_the_lowest_of_these_kj_per_mol": 48}
{"isomer": "CO[C@@H]1C[C@@H](Br)OC1=O", "enthalpy_above_the_lowest_of_these_kj_per_mol": 74}

**C9H7N (±1.9 kJ/mol)**

{"isomer": "c1ccc2cnccc2c1", "enthalpy_above_the_lowest_of_these_kj_per_mol": 0}
{"isomer": "C=Cc1ccc(C#N)cc1", "enthalpy_above_the_lowest_of_these_kj_per_mol": 76}
{"isomer": "C#Cc1cc(C=C)ccn1", "enthalpy_above_the_lowest_of_these_kj_per_mol": 241}
{"isomer": "C#C[C@H]1C=C[C@H](C#N)C=C1", "enthalpy_above_the_lowest_of_these_kj_per_mol": 305}

**C14H21ClO (±1.1 kJ/mol)**

{"isomer": "C#C[C@@H]1CC[C@@H]2[C@@H]([C@H]1OC)[C@@](C)(Cl)C[C@@H]2C", "enthalpy_above_the_lowest_of_these_kj_per_mol": 0}
{"isomer": "C#C[C@@H]1CC[C@@H]2[C@H]([C@@H]1OC)[C@@](C)(Cl)C[C@H]2C", "enthalpy_above_the_lowest_of_these_kj_per_mol": 5}
{"isomer": "C#C[C@@H]1CC[C@@H]2[C@H]([C@H]1OC)[C@](C)(Cl)C[C@H]2C", "enthalpy_above_the_lowest_of_these_kj_per_mol": 5}
{"isomer": "C#C[C@@H]1CC[C@H]2[C@@H]([C@@H]1OC)[C@@](C)(Cl)C[C@H]2C", "enthalpy_above_the_lowest_of_these_kj_per_mol": 23}

**C12H12N2O (±1 kJ/mol)**

{"isomer": "C=C[C@@H](CC#N)O/C=C\\c1ccncc1", "enthalpy_above_the_lowest_of_these_kj_per_mol": 0}
{"isomer": "C=C[C@@H](CC#N)O/C=C/c1ccncc1", "enthalpy_above_the_lowest_of_these_kj_per_mol": 2}

**C7H11F3N2 (±0.9 kJ/mol)**

{"isomer": "N[C@@H](C(F)F)[C@@H]1CN[C@@H]2C[C@@]21F", "enthalpy_above_the_lowest_of_these_kj_per_mol": 0}
{"isomer": "N[C@@H](C(F)F)[C@@H]1CN[C@H]2C[C@]21F", "enthalpy_above_the_lowest_of_these_kj_per_mol": 3}

**C12H13NO4 (±1.1 kJ/mol)**

{"isomer": "CC(=O)NC(=O)/C=C/[C@@H](O)Oc1ccccc1", "enthalpy_above_the_lowest_of_these_kj_per_mol": 0}
{"isomer": "CC(=O)NC(=O)/C=C\\[C@@H](O)Oc1ccccc1", "enthalpy_above_the_lowest_of_these_kj_per_mol": 3}